A relaxed molecule: computed positions (bohr); atoms in no particular order

atom x y z
B1 2.494 -0.610 2.950
O2 3.990 1.244 1.993
C3 -1.921 -0.136 -1.966
C4 -0.370 -0.810 2.117
N5 -0.797 0.809 -0.073
H6 5.176 -1.924 5.047
H7 -1.493 0.417 -5.930
H8 -4.411 1.418 -4.723
C9 -2.392 1.336 -4.322
H10 -1.659 3.244 -4.124
O11 3.439 -2.276 4.664
H12 3.014 2.240 0.819
H13 -2.593 -2.097 -1.926
H14 -0.963 -2.768 1.798
H15 -1.515 -0.083 3.679

Bonds of each atom but hydrogen, with their lengths:
B1: O2 2.567, C4 2.989, O11 2.570
O2: B1 2.567, H12 1.823
C3: N5 2.396, C9 2.818, H13 2.073
C4: B1 2.989, N5 2.757, H14 2.071, H15 2.069
N5: C3 2.396, C4 2.757
C9: C3 2.818, H7 2.059, H8 2.060, H10 2.054
O11: B1 2.570, H6 1.813

Double bond: C3=N5

SMILES: C/C=N/CB(O)O

Atoms in the order of the SMILES: C9, C3, N5, C4, B1, O11, O2